# Calculated conformers (isolated molecules, atoms numbered as in the SMILES, hydrogens last, machine-learned potential, ±0.4 kJ/mol)

## CN(C)[C@@H]1[C@H]2CN[C@@H]2C[C@@H]1C(=O)Cc1ncns1

conformer	shape	relative energy (kJ/mol)
1	C1-N2-C4-C5 -47°; C9-C10-C11-O12 130°; C10-C11-C13-C14 -144°; C11-C13-C14-N15 -115°	0.0
2	C1-N2-C4-C5 -53°; C9-C10-C11-O12 121°; C10-C11-C13-C14 170°; C11-C13-C14-N15 -169°	1.0
3	C1-N2-C4-C5 -156°; C9-C10-C11-O12 -30°; C10-C11-C13-C14 135°; C11-C13-C14-N15 -149°	3.1
4	C1-N2-C4-C5 -52°; C9-C10-C11-O12 122°; C10-C11-C13-C14 173°; C11-C13-C14-N15 -105°	8.5

## CN(C)[C@@H]1[C@@H]2CCC[C@@H]([N+](=O)[O-])[C@@H]2CS[C@H]1C(=O)NC1CCCC1

conformer	shape	relative energy (kJ/mol)
1	C1-N2-C4-C5 -100°; C8-C9-N10-O11 71°; S15-C16-C17-O18 157°; C16-C17-N19-C20 -177°; C17-N19-C20-C21 -78°; N2 on C4 axial; C6 on C5 equatorial; C9 on C13 axial; C17 on C16 axial; C4 on C5 axial; N10 on C9 equatorial; C14 on C13 equatorial	0.0
2	C1-N2-C4-C5 -99°; C8-C9-N10-O11 -111°; S15-C16-C17-O18 161°; C16-C17-N19-C20 -178°; C17-N19-C20-C21 -76°; N2 on C4 axial; C6 on C5 equatorial; C9 on C13 axial; C17 on C16 axial; C4 on C5 axial; N10 on C9 equatorial; C14 on C13 equatorial	1.0
3	C1-N2-C4-C5 137°; C8-C9-N10-O11 70°; S15-C16-C17-O18 161°; C16-C17-N19-C20 -177°; C17-N19-C20-C21 170°; N2 on C4 axial; C6 on C5 equatorial; C9 on C13 axial; C17 on C16 axial; C4 on C5 axial; N10 on C9 equatorial; C14 on C13 equatorial	2.9
4	C1-N2-C4-C5 138°; C8-C9-N10-O11 -111°; S15-C16-C17-O18 159°; C16-C17-N19-C20 -178°; C17-N19-C20-C21 56°; N2 on C4 axial; C6 on C5 equatorial; C9 on C13 axial; C17 on C16 axial; C4 on C5 axial; N10 on C9 equatorial; C14 on C13 equatorial	4.1
5	C1-N2-C4-C5 -141°; C8-C9-N10-O11 68°; S15-C16-C17-O18 153°; C16-C17-N19-C20 -179°; C17-N19-C20-C21 135°	5.0

## CN(C)[C@@H]1[C@@H]2CCC[C@@H]([N+](=O)[O-])[C@H]2CS[C@@H]1C(=O)NC1CCCC1

conformer	shape	relative energy (kJ/mol)
1	C1-N2-C4-C5 129°; C8-C9-N10-O11 81°; S15-C16-C17-O18 -157°; C16-C17-N19-C20 176°; C17-N19-C20-C21 -83°; N2 on C4 axial; C6 on C5 equatorial; C9 on C13 equatorial; C17 on C16 equatorial; C4 on C5 equatorial; N10 on C9 axial; C14 on C13 equatorial	0.0
2	C1-N2-C4-C5 -176°; C8-C9-N10-O11 -154°; S15-C16-C17-O18 -2°; C16-C17-N19-C20 173°; C17-N19-C20-C21 82°; hydrogen bond N19-H···N2 2.04 Å	0.2
3	C1-N2-C4-C5 -94°; C8-C9-N10-O11 -118°; S15-C16-C17-O18 163°; C16-C17-N19-C20 -168°; C17-N19-C20-C21 -168°; N2 on C4 axial; C6 on C5 equatorial; C9 on C13 equatorial; C17 on C16 equatorial; C4 on C5 equatorial; N10 on C9 axial; C14 on C13 equatorial	0.8
4	C1-N2-C4-C5 42°; C8-C9-N10-O11 65°; S15-C16-C17-O18 96°; C16-C17-N19-C20 -179°; C17-N19-C20-C21 64°; N2 on C4 axial; C6 on C5 equatorial; C9 on C13 equatorial; C17 on C16 equatorial; C4 on C5 equatorial; N10 on C9 axial; C14 on C13 equatorial; hydrogen bond N19-H···N2 1.96 Å	5.6

## CN(C)[C@@H]1[C@@H]2CCC[C@H]([N+](=O)[O-])[C@H]2CS[C@@H]1C(=O)NC1CCCC1

conformer	shape	relative energy (kJ/mol)
1	C1-N2-C4-C5 40°; C8-C9-N10-O11 -66°; S15-C16-C17-O18 103°; C16-C17-N19-C20 -178°; C17-N19-C20-C21 -164°; N2 on C4 axial; C6 on C5 equatorial; C9 on C13 equatorial; C17 on C16 equatorial; C4 on C5 equatorial; N10 on C9 equatorial; C14 on C13 equatorial; hydrogen bond N19-H···N2 1.99 Å	0.0
2	C1-N2-C4-C5 39°; C8-C9-N10-O11 111°; S15-C16-C17-O18 101°; C16-C17-N19-C20 -179°; C17-N19-C20-C21 55°; N2 on C4 axial; C6 on C5 equatorial; C9 on C13 equatorial; C17 on C16 equatorial; C4 on C5 equatorial; N10 on C9 equatorial; C14 on C13 equatorial; hydrogen bond N19-H···N2 1.99 Å	2.6
3	C1-N2-C4-C5 42°; C8-C9-N10-O11 113°; S15-C16-C17-O18 147°; C16-C17-N19-C20 -21°; C17-N19-C20-C21 -115°; N2 on C4 axial; C6 on C5 equatorial; C9 on C13 equatorial; C17 on C16 equatorial; C4 on C5 equatorial; N10 on C9 equatorial; C14 on C13 equatorial	19.0
4	C1-N2-C4-C5 81°; C8-C9-N10-O11 115°; S15-C16-C17-O18 -28°; C16-C17-N19-C20 -3°; C17-N19-C20-C21 119°; N2 on C4 axial; C6 on C5 equatorial; C9 on C13 equatorial; C17 on C16 equatorial; C4 on C5 equatorial; N10 on C9 equatorial; C14 on C13 equatorial	20.3
5	C1-N2-C4-C5 -159°; C8-C9-N10-O11 -59°; S15-C16-C17-O18 -70°; C16-C17-N19-C20 -172°; C17-N19-C20-C21 81°	25.0

## CN(C)[C@@H]1[C@@H](C(N)=O)C[C@@H]1N(C)c1c[nH]cn1

conformer	shape	relative energy (kJ/mol)
1	C1-N2-C4-C5 -66°; C4-C5-C6-N7 74°; C5-C6-N7-H26 -179°; C9-C10-N11-C12 -49°; C10-N11-C13-C14 -146°	0.0
2	C1-N2-C4-C5 -50°; C4-C5-C6-N7 -144°; C5-C6-N7-H26 -173°; C9-C10-N11-C12 -172°; C10-N11-C13-C14 -134°	4.6
3	C1-N2-C4-C5 175°; C4-C5-C6-N7 82°; C5-C6-N7-H26 -172°; C9-C10-N11-C12 -42°; C10-N11-C13-C14 -177°	5.6

## CN(C)[C@@H]1[C@H](C(N)=O)C[C@@H]1N(C)c1c[nH]cn1

conformer	shape	relative energy (kJ/mol)
1	C1-N2-C4-C5 -175°; C4-C5-C6-N7 33°; C5-C6-N7-H26 -174°; C9-C10-N11-C12 33°; C10-N11-C13-C14 -156°; hydrogen bond N7-H···N2 2.14 Å	0.0
2	C1-N2-C4-C5 -52°; C4-C5-C6-N7 -66°; C5-C6-N7-H26 14°; C9-C10-N11-C12 -161°; C10-N11-C13-C14 1°	0.6
3	C1-N2-C4-C5 179°; C4-C5-C6-N7 35°; C5-C6-N7-H26 -28°; C9-C10-N11-C12 63°; C10-N11-C13-C14 124°; hydrogen bond N7-H···N2 2.04 Å	4.5
4	C1-N2-C4-C5 -77°; C4-C5-C6-N7 33°; C5-C6-N7-H26 -27°; C9-C10-N11-C12 -57°; C10-N11-C13-C14 5°; hydrogen bond N7-H···N2 2.03 Å	6.7
5	C1-N2-C4-C5 172°; C4-C5-C6-N7 -22°; C5-C6-N7-H26 176°; C9-C10-N11-C12 -14°; C10-N11-C13-C14 21°; hydrogen bond N7-H···N2 1.99 Å	12.1